Enthalpies of isomers, calculated (gas phase, 298.15 K, from a machine-learned potential, ±0.9 kJ/mol)

**C5H8FNO**

isomer: relative enthalpy (kJ/mol)
C=CCC/C(F)=N/O: 0
C=CCC/C(F)=N\O: 4

**C8H15NO3**

CC(=O)O[C@H](CN(C)C)[C@H]1CO1: 0
CC(=O)O[C@H](CN(C)C)[C@@H]1CO1: 1

**C9H12O3**

OC[C@H](O)[C@@H](O)c1ccccc1: 0
OC[C@H](O)[C@H](O)c1ccccc1: 0